**Computed reaction thermochemistry (isolated molecules, 298.15 K, ±2 kJ/mol)**

| reaction | type | ΔH (kJ/mol) |
| --- | --- | --- |
| NCNC(=O)NCCc1ccccc1 + chlorine (ClCl) = NC(Cl)NC(=O)NCCc1ccccc1 + hydrogen chloride (Cl) | chlorination of a saturated carbon | -137.8 |
| NCNC(=O)NCCc1ccccc1 + nitric acid (O[N+](=O)[O-]) = NCNC(=O)NCCc1ccccc1[N+](=O)[O-] + water (O) | nitration of the aromatic ring with nitric acid | -119.3 |
| NCNC(=O)NCS + chlorine (ClCl) = NC(Cl)NC(=O)NCS + hydrogen chloride (Cl) | chlorination of a saturated carbon | -130.3 |
| NCNC(=O)NCS + water (O) = NCN + O=C(O)NCS | hydrolysis of the C(=O)-N bond | 18.4 |
| O=C(NCBr)NCBr + water (O) = NCBr + O=C(O)NCBr | hydrolysis of the C(=O)-N bond | 1.6 |
| O=C(NCBr)NCBr + hydrogen chloride (Cl) = O=C(NCCl)NCBr + hydrogen bromide (Br) | exchange of bromine for chlorine | 10.7 |